Calculated deprotonation enthalpies (isolated molecules, 298.15 K, machine-learned potential, ±0.6 kcal/mol):

C=C(C=CS)c1cccs1

ion formed,atom,deprotonation enthalpy (kcal/mol)
C=C(C=C[S-])c1cccs1,S,336.6

O=Cc1ccc2c(C(F)(F)F)c[nH]c2c1

ion formed,atom,deprotonation enthalpy (kcal/mol)
O=Cc1ccc2c(C(F)(F)F)c[n-]c2c1,N,327.4